# Reaction thermochemistry (computed, gas phase, 298.15 K, machine-learned potential, ±3 kJ/mol)

reaction: heat of reaction (kJ/mol)
- CC(=O)CC1CCC([Si](C)(C)C)C1=O + methane (C) -> ethane (CC) + C[Si](C)(C)C1CCC(CC=O)C1=O: 43.2
- CC(=O)CC1CCC([Si](C)(C)C)C1=O + chlorine (ClCl) -> CC(=O)CC1C(=O)C([Si](C)(C)C)CC1Cl + hydrogen chloride (Cl): -134.1
- CC(=O)CC1CCC([Si](C)(C)C)C1=O + hydroxylamine (NO) -> CC(=O)CC1CCC([Si](C)(C)C)C1=NO + water (O): -34.9
- CC(=O)CC1CCC([Si](C)(C)C)C1=O + hydrogen ([H][H]) -> CC(O)CC1CCC([Si](C)(C)C)C1=O: -58.5
- CC(=O)CC1CCC(c2ccc(Cl)cc2)C1=O + methanol (CO) -> COC1(O)C(CC(C)=O)CCC1c1ccc(Cl)cc1: -37.3
- CC(=O)CC1CCC(c2ccc(Cl)cc2)C1=O + chlorine (ClCl) -> CC(=O)CC1C(=O)C(c2ccc(Cl)cc2)CC1Cl + hydrogen chloride (Cl): -131.4
- CC(=O)CC1CCC(c2ccc(Cl)cc2)C1=O + methylamine (CN) -> CN=C(C)CC1CCC(c2ccc(Cl)cc2)C1=O + water (O): -1.2
- CC(=O)CC1CCC(c2ccc(Cl)cc2)C1=O + hydrogen ([H][H]) -> CC(O)CC1CCC(c2ccc(Cl)cc2)C1=O: -56.1
- CC(=O)NC1CCC(N(C)C)C1=O + chlorine (ClCl) -> CN(C)C1CCC(NC(=O)CCl)C1=O + hydrogen chloride (Cl): -110.3
- CC(=O)NC1CCC(N(C)C)C1=O + water (O) -> CC(=O)NC1CCC(N(C)C)C1(O)O: -42.4
- CC(=O)NC1CCC(N(C)C)C1=O + methylamine (CN) -> CN=C1C(NC(C)=O)CCC1N(C)C + water (O): -5.3
- CC(=O)NC1CCC(N(C)C)C1=O + methane (C) -> ethane (CC) + CN(C)C1CCC(NC=O)C1=O: 37.7